**Conformers of NS(=O)(=O)[C@H]1CC[C@H](CCC2CCCC2)[C@@H](S(N)(=O)=O)C1, computed (gas phase, atoms numbered as in the SMILES, hydrogens last, ±0.4 kJ/mol)**

| conformer | shape | relative energy (kJ/mol) |
| --- | --- | --- |
| 1 | H22-N1-S2-O3 -3°; N1-S2-C5-C6 62°; C7-C8-C9-C10 58°; C8-C9-C10-C11 56°; C9-C10-C11-C12 175°; S2 on C5 equatorial; C9 on C8 equatorial; S17 on C16 equatorial | 0.0 |
| 2 | H22-N1-S2-O3 128°; N1-S2-C5-C6 -61°; C7-C8-C9-C10 57°; C8-C9-C10-C11 169°; C9-C10-C11-C12 62°; S2 on C5 equatorial; C9 on C8 equatorial; S17 on C16 equatorial | 1.4 |
| 3 | H22-N1-S2-O3 3°; N1-S2-C5-C6 -64°; C7-C8-C9-C10 58°; C8-C9-C10-C11 171°; C9-C10-C11-C12 177°; S2 on C5 equatorial; C9 on C8 equatorial; S17 on C16 equatorial | 5.1 |
| 4 | H22-N1-S2-O3 129°; N1-S2-C5-C6 62°; C7-C8-C9-C10 56°; C8-C9-C10-C11 172°; C9-C10-C11-C12 62°; S2 on C5 equatorial; C9 on C8 equatorial; S17 on C16 equatorial | 8.1 |
| 5 | H22-N1-S2-O3 -3°; N1-S2-C5-C6 -64°; C7-C8-C9-C10 57°; C8-C9-C10-C11 166°; C9-C10-C11-C12 53°; S2 on C5 equatorial; C9 on C8 equatorial; S17 on C16 equatorial | 9.4 |